Conformers of C=C/C=C(/B(O)O)C(=O)CN, computed (isolated molecules, atoms numbered as in the SMILES, hydrogens last, from a machine-learned potential, ±0.1 kcal/mol)

conformer,shape,energy above the lowest (kcal/mol)
1,C1-C2-C3-C4 -177°; C3-C4-B5-O6 -160°; C4-B5-O6-H16 3°; C4-B5-O7-H17 -178°; C3-C4-C8-O9 145°; hydrogen bond O6-H···O9 1.89 Å,0.00
2,C1-C2-C3-C4 180°; C3-C4-B5-O6 -35°; C4-B5-O6-H16 -12°; C4-B5-O7-H17 -177°; C3-C4-C8-O9 -29°,1.38
3,C1-C2-C3-C4 -177°; C3-C4-B5-O6 13°; C4-B5-O6-H16 3°; C4-B5-O7-H17 -178°; C3-C4-C8-O9 -67°,1.46